Calculated isomers (gas phase, 298.15 K)

C9H19BClFO2Si (±0.011 eV):

isomer: ΔH relative to the lowest isomer listed (eV)
C[Si](C)(C)[C@@H]1CC[C@@](F)(B(O)O)C[C@H]1Cl: 0.000
C[Si](C)(C)[C@@H]1CC[C@](F)(B(O)O)C[C@H]1Cl: 0.040
C[Si](C)(C)[C@@H]1CC[C@@](F)(B(O)O)C[C@@H]1Cl: 0.082
C[Si](C)(C)[C@@H]1CC[C@](F)(B(O)O)C[C@@H]1Cl: 0.124

C15H14ClN (±0.012 eV):

NCc1cccc(/C=C/c2ccc(Cl)cc2)c1: 0.000
NCc1cccc(/C=C\c2ccc(Cl)cc2)c1: 0.107

C12H6F3N (±0.03 eV):

N#Cc1cccc2ccc(C(F)(F)F)cc12: 0.000
N#Cc1ccc2cccc(C(F)(F)F)c2c1: 0.081
C#Cc1ccc2ccc(C(F)(F)F)cc2n1: 1.667
C#Cc1ccc2ccc(C(F)(F)F)nc2c1: 1.673

C10H11F2N5S (±0.012 eV):

CC(C)C(F)(F)n1cnnc1/N=C/c1nccs1: 0.000
CC(C)C(F)(F)n1cnnc1/N=C\c1nccs1: 0.194

C12H14O3S (±0.011 eV):

COc1ccc(C(=O)/C=C/[C@@H](O)SC)cc1: 0.000
COc1ccc(C(=O)/C=C\[C@@H](O)SC)cc1: 0.041

C14H22BrF3N4O2 (±0.015 eV):

CCO[C@@H]1C[C@@H](F)[C@H](Br)[C@@H](NO)[C@@]2(C#N)[C@@H](CC[C@H]2C(N)(F)F)N1: 0.000
CCO[C@@H]1C[C@@H](F)[C@H](Br)[C@@H](NO)[C@@]2(C#N)[C@H](CC[C@H]2C(N)(F)F)N1: 0.048
CCO[C@@H]1C[C@@H](F)[C@@H](Br)[C@H](NO)[C@@]2(C#N)[C@H](CC[C@@H]2C(N)(F)F)N1: 0.129
CCO[C@@H]1C[C@@H](F)[C@@H](Br)[C@H](NO)[C@@]2(C#N)[C@@H](CC[C@H]2C(N)(F)F)N1: 0.213

C12H23ClN6OSi (±0.013 eV):

CC(C)(C)C/C(=N\O[Si](C)(C)C)c1nc(NN)nnc1Cl: 0.000
CC(C)(C)C/C(=N/O[Si](C)(C)C)c1nc(NN)nnc1Cl: 0.107

C8H5FN2O2S (±0.01 eV):

C#C/C(=N\O)c1nc(F)sc1C(C)=O: 0.000
C#C/C(=N/O)c1nc(F)sc1C(C)=O: 0.041